# Bonds broken and formed, computed (gas phase, 298.15 K, bond dissociation enthalpies in kcal/mol, ±0.5 kcal/mol)

CC(=O)NC1C=CCC1 + OO -> O + CC(=O)NC1C=CCC1O; broken H-C in CC(=O)NC1C=CCC1 97.8, O-O in OO 50.1; formed H-O in O 118.6, C-O in CC(=O)NC1C=CCC1O 97.1; ΔH 147.9 - 215.7 = -67.8 kcal/mol

CC(=O)OC1=CCCC1 + Cl -> CC(=O)Cl + OC1=CCCC1; broken C-O in CC(=O)OC1=CCCC1 68.9, Cl-H in Cl 103.0; formed C-Cl in CC(=O)Cl 84.2, O-H in OC1=CCCC1 80.0; ΔH 171.9 - 164.2 = 7.7 kcal/mol